# Computed electron affinities of radicals (gas phase, 298.15 K, ±0.03 eV)

radical	anion	electron affinity (eV)
CCC1=N[N]C2=C1C(CCCC1NCCS1)CO2	CCc1n[n-]c2c1C(CCCC1NCCS1)CO2	2.501